## Geometry of CC(C)[C@H]1CC[C@@H](CN)[C@H](Cl)C1, C10H20ClN, calculated (gas phase, Å, at the energy minimum)

32
C10H20ClN
H -0.4876 2.6007 0.2329
H 0.0915 1.5225 2.4100
C 1.0312 -0.2190 1.5837
C -1.0108 0.8534 -1.7467
H -0.9846 0.4998 1.4852
H -0.2832 1.5051 -3.6910
H 0.8800 1.7637 -1.7341
H 2.0397 0.2046 1.6518
H -1.3933 -1.2563 -1.4044
H 1.6752 -1.7085 2.9957
H 2.2850 0.1614 -0.8563
H -0.2558 -2.7069 2.1703
H 0.6926 -0.4188 3.6805
H -0.7544 -2.1599 3.6078
H -1.5758 1.7807 -1.6057
H -2.8287 -0.2979 -1.7175
Cl 2.0966 -2.4021 0.3083
C -1.8647 -0.2918 -1.2081
C 0.2721 1.8183 0.2896
C 0.7969 -1.0826 2.8211
H -2.0547 -0.2166 -0.1397
H 1.2282 2.3267 0.4480
C 0.3506 1.0859 -1.0574
C 0.9430 -1.0093 0.2892
N -0.4380 -1.8614 2.6962
C 0.0191 0.9244 1.4988
C -0.8181 0.6639 -3.2499
H -1.7805 0.5724 -3.7532
H -0.0373 -1.4706 0.2225
H 1.1741 -0.7780 -1.8306
C 1.2430 -0.1595 -0.9350
H -0.2514 -0.2441 -3.4621

Rotational constants (GHz): 1.098, 0.555, 0.478